## Computed heats of reaction (gas phase, 298.15 K, ±0.8 kcal/mol)

reaction,type,reaction enthalpy (kcal/mol)
CC(=O)Oc1cccc(CC[N+](=O)[O-])c1 + chlorine (ClCl) → CC(=O)Oc1cccc(CC(Cl)[N+](=O)[O-])c1 + hydrogen chloride (Cl),chlorination of a saturated carbon,-25.5
CC(=O)Oc1cccc(CC[N+](=O)[O-])c1 + methane (C) → CCc1cccc(OC(C)=O)c1 + nitromethane (C[N+](=O)[O-]),exchange of groups with methane,4.8
CC(=O)Oc1cccc(CC[N+](=O)[O-])c1 + chlorine (ClCl) → CC(=O)Oc1ccc(Cl)c(CC[N+](=O)[O-])c1 + hydrogen chloride (Cl),chlorination of the aromatic ring,-29.7
CC(=O)Oc1cccc(CC[N+](=O)[O-])c1 + 3 hydrogen ([H][H]) → CC(=O)Oc1cccc(CCN)c1 + 2 water (O),reduction of the nitro group with hydrogen,-103.6
CC(=O)Oc1cccc(CC[N+](=O)[O-])c1 + chlorine (ClCl) → CC(=O)Oc1cccc(C(Cl)C[N+](=O)[O-])c1 + hydrogen chloride (Cl),chlorination of a saturated carbon,-27.0
CC(=O)Oc1cccc(CC[N+](=O)[O-])c1 + nitric acid (O[N+](=O)[O-]) → CC(=O)Oc1cccc(CC[N+](=O)[O-])c1[N+](=O)[O-] + water (O),nitration of the aromatic ring with nitric acid,-25.9
CC(=O)Oc1cccc(CC[N+](=O)[O-])c1 + water (O) → acetic acid (CC(=O)O) + O=[N+]([O-])CCc1cccc(O)c1,hydrolysis of the C(=O)-O bond,-2.4
CC(=O)Oc1cccc(CC[N+](=O)[O-])c1 + chlorine (ClCl) → CC(=O)Oc1cc(CC[N+](=O)[O-])ccc1Cl + hydrogen chloride (Cl),chlorination of the aromatic ring,-28.0
CC(=O)c1cccc(CCBr)c1 + chlorine (ClCl) → CC(=O)c1cccc(C(Cl)CBr)c1 + hydrogen chloride (Cl),chlorination of a saturated carbon,-28.7
CC(=O)c1cccc(CCBr)c1 + chlorine (ClCl) → CC(=O)c1cc(CCBr)ccc1Cl + hydrogen chloride (Cl),chlorination of the aromatic ring,-25.1
CC(=O)c1cccc(CCBr)c1 → C=Cc1cccc(C(C)=O)c1 + hydrogen bromide (Br),loss of hydrogen bromide,15.0
CC(=O)c1cccc(CCBr)c1 + chlorine (ClCl) → CC(=O)c1ccc(Cl)c(CCBr)c1 + hydrogen chloride (Cl),chlorination of the aromatic ring,-30.0
CC(=O)c1cccc(CCBr)c1 + hydrogen chloride (Cl) → CC(=O)c1cccc(CCCl)c1 + hydrogen bromide (Br),exchange of bromine for chlorine,2.2
CC(=O)c1cccc(CCBr)c1 + hydrogen cyanide (C#N) → CC(O)(C#N)c1cccc(CCBr)c1,addition of hydrogen cyanide to the carbonyl group,-8.0
CC(=O)c1cccc(CCBr)c1 + nitric acid (O[N+](=O)[O-]) → CC(=O)c1cc(CCBr)cc([N+](=O)[O-])c1 + water (O),nitration of the aromatic ring with nitric acid,-29.8
CC(=O)c1cccc(CCBr)c1 + methylamine (CN) → CN=C(C)c1cccc(CCBr)c1 + water (O),imine formation with methylamine,0.1